Relaxed molecules: computed positions (Å); atoms in no particular order

{"atoms": ["N", "H", "H", "H", "H", "C", "O", "H", "H", "S", "C", "C", "H", "H", "H", "C", "H", "C", "C", "C", "C", "C", "H"],
 "positions": [[-2.19, 0.54, -0.232], [1.405, 1.662, 1.017], [3.755, -2.375, -0.973], [2.348, -1.109, -2.794], [-3.277, -1.196, 0.179], [-0.325, -0.447, 1.089], [-0.27, 2.297, 2.162], [0.172, -0.049, -1.752], [-3.218, -0.726, -1.513], [2.106, -1.787, 0.726], [2.074, -1.19, -1.753], [0.64, 2.427, 1.072], [0.098, -0.104, 2.032], [0.958, 3.439, 0.859], [-1.809, -1.498, -0.769], [-1.165, 0.67, 0.512], [-0.967, -1.3, 1.317], [-0.76, 2.064, 0.835], [2.824, -1.854, -0.828], [0.773, -0.864, 0.149], [0.896, -0.621, -1.191], [-2.628, -0.797, -0.603], [-1.444, 2.815, 0.461]]}

Bonds of each atom but hydrogen, with their lengths:
N1: C16 1.273, C22 1.455
C6: H13 1.089, C16 1.512, H17 1.092, C20 1.504
O7: C12 1.426, C18 1.434
S10: C19 1.713, C20 1.721
C11: H4 1.079, C19 1.363, C21 1.424
C12: H2 1.083, O7 1.426, H14 1.082, C18 1.466
C16: N1 1.273, C6 1.512, C18 1.487
C18: O7 1.434, C12 1.466, C16 1.487, H23 1.082
C19: H3 1.077, S10 1.713, C11 1.363
C20: C6 1.504, S10 1.721, C21 1.367
C21: H8 1.080, C11 1.424, C20 1.367
C22: N1 1.455, H5 1.092, H9 1.087, H15 1.091

Double bond: N1=C16
Aromatic bonds: S10:C19, S10:C20, C11:C19, C11:C21, C20:C21

SMILES: C/N=C(\Cc1cccs1)[C@@H]1CO1

Atoms in the order of the SMILES: C22, N1, C16, C6, C20, C21, C11, C19, S10, C18, C12, O7


{"atoms": ["C", "H", "O", "C", "O", "H", "C", "C", "N", "H", "C", "C", "H", "H", "H", "H", "H", "O", "H", "H", "H", "C"],
 "positions": [[0.852, 0.893, -0.147], [-0.609, -1.661, 2.473], [2.375, -1.54, 1.476], [0.16, -0.428, -0.383], [-0.066, -0.616, -1.698], [-0.116, -0.005, 2.188], [-0.985, 2.519, -0.93], [1.469, -1.381, 2.254], [-0.237, -1.274, 0.471], [-0.33, 3.134, -1.55], [-0.736, -1.831, -2.037], [-0.185, 1.95, 0.208], [-0.813, -1.825, -3.118], [-1.799, 3.125, -0.547], [-0.161, -2.687, -1.693], [-1.722, -1.863, -1.577], [1.637, -1.451, 3.343], [-0.356, 2.289, 1.359], [1.372, 1.168, -1.063], [1.563, 0.808, 0.668], [-1.361, 1.717, -1.564], [0.05, -1.041, 1.864]]}

Bonds of each atom but hydrogen, with their lengths:
C1: C4 1.510, C12 1.523, H19 1.089, H20 1.085
O3: C8 1.205
C4: C1 1.510, O5 1.347, N9 1.266
O5: C4 1.347, C11 1.428
C7: H10 1.092, C12 1.503, H14 1.085, H21 1.089
C8: O3 1.205, H17 1.104, C22 1.510
N9: C4 1.266, C22 1.441
C11: O5 1.428, H13 1.084, H15 1.087, H16 1.088
C12: C1 1.523, C7 1.503, O18 1.212
O18: C12 1.212
C22: H2 1.091, H6 1.098, C8 1.510, N9 1.441

Double bonds: O3=C8, C4=N9, C12=O18

SMILES: CO/C(CC(C)=O)=N/CC=O

Atoms in the order of the SMILES: C11, O5, C4, C1, C12, C7, O18, N9, C22, C8, O3